Calculated positions (pm) and forces (nN, ±0.014), one bond to hydrogen stretched or pressed. Atoms in the order of the SMILES, hydrogens last

| molecule | bond | relaxed length (pm) | length (pm) | force on H, away from its neighbour (nN) | energy above the relaxed shape (zJ) |
| --- | --- | --- | --- | --- | --- |
| COC(=O)[C@H]1C[C@@H]1/C=C\SC | C6–H17 | 107.9 | 140.2 | -7.666 | 167 |
| OC[C@H](O)c1ccc(C(F)(F)F)cc1 | O4–H19 | 95.9 | 84.4 | 14.447 | 72 |
| CO/C=C/OCF | C1–H10 | 109.2 | 100.4 | 5.936 | 24 |
| CC(C)[C@H](O)/C=C\C(=O)c1ccc(C#N)cc1 | C11–H29 | 108.0 | 118.8 | -4.530 | 27 |
| C[C@H]1C=N1 | C2–H8 | 108.4 | 119.2 | -4.277 | 26 |
| CC(=O)[C@H]1C=CC2=CC=C[C@H]21 | C6–H17 | 107.9 | 99.3 | 6.292 | 25 |
| O=C(Nc1cccs1)N[C@H]1CO1 | C5–H14 | 107.8 | 99.3 | 6.328 | 25 |

**COC(=O)[C@H]1C[C@@H]1/C=C\SC**

atom x y z Fx Fy Fz
C1 -280.9 168.0 -178.3 0.001 0.014 0.015
O2 -163.4 162.6 -96.8 0.021 0.007 0.011
C3 -174.3 82.6 10.5 -0.088 -0.042 -0.060
O4 -274.3 20.6 37.5 0.019 0.009 -0.058
C5 -49.6 80.5 89.5 -0.321 0.023 0.195
C6 -63.8 63.9 239.0 -6.247 -0.433 2.188
C7 -15.0 -50.8 157.8 -0.287 -0.081 0.150
C8 127.2 -92.1 163.5 0.063 -0.003 0.108
C9 199.7 -120.5 54.6 -0.012 0.000 -0.014
S10 136.0 -110.8 -107.6 -0.018 -0.002 -0.021
C11 283.8 -155.2 -200.6 -0.026 0.013 0.003
H12 -365.7 203.2 -120.1 0.005 0.013 -0.014
H13 -257.5 237.2 -258.4 -0.009 -0.007 0.010
H14 -303.7 69.4 -218.0 0.003 -0.019 -0.006
H15 32.1 139.9 51.7 0.002 0.076 0.027
H16 8.2 116.6 299.8 -0.292 0.042 0.222
H17 -194.8 57.5 288.6 7.156 0.387 -2.723
H18 -87.8 -128.9 139.5 0.018 0.004 -0.036
H19 174.2 -101.8 260.6 -0.010 0.000 -0.013
H20 302.8 -152.3 62.9 0.003 0.005 0.012
H21 316.7 -255.7 -175.5 -0.001 -0.003 0.005
H22 256.3 -152.1 -305.8 0.006 -0.006 0.000
H23 363.5 -83.6 -182.7 0.017 0.003 0.002

**OC[C@H](O)c1ccc(C(F)(F)F)cc1**

atom x y z Fx Fy Fz
O1 224.3 61.5 -346.6 -0.027 -0.020 0.000
C2 164.3 5.9 -231.9 -0.020 -0.066 -0.029
C3 74.6 106.4 -161.9 0.156 -0.059 -0.067
O4 160.9 213.5 -125.6 7.670 -10.927 -5.093
C5 6.4 43.8 -43.1 0.066 0.017 0.074
C6 -122.0 -8.7 -55.5 -0.024 -0.012 -0.058
C7 -183.3 -72.3 51.6 0.034 0.002 0.039
C8 -115.6 -83.2 172.5 0.025 0.007 -0.001
C9 -182.0 -147.3 290.7 -0.013 -0.036 0.009
F10 -239.4 -56.1 370.7 0.005 0.017 0.004
F11 -278.0 -232.8 254.3 -0.002 0.002 -0.013
F12 -94.6 -215.0 366.1 -0.006 0.015 -0.004
C13 12.5 -30.6 186.5 -0.011 -0.001 0.037
C14 73.1 32.5 78.9 0.025 0.014 -0.033
H15 266.8 142.9 -318.5 0.022 0.033 0.012
H16 105.5 -79.7 -264.3 -0.008 0.003 -0.017
H17 239.4 -28.8 -160.2 -0.012 0.013 0.006
H18 -0.6 141.3 -233.4 0.034 0.025 0.026
H19 114.2 277.1 -95.7 -7.854 10.992 5.122
H20 -174.5 0.0 -149.8 0.005 0.007 0.008
H21 -282.7 -113.2 41.4 -0.025 -0.008 -0.002
H22 64.5 -39.8 280.8 -0.014 -0.001 -0.024
H23 172.5 73.9 88.9 -0.026 -0.015 0.003

**CO/C=C/OCF**

atom x y z Fx Fy Fz
C1 -8.6 13.8 -242.0 4.910 -1.448 -2.230
O2 94.4 84.0 -175.2 0.198 0.096 0.063
C3 103.5 60.9 -42.5 -0.028 -0.007 -0.001
C4 28.4 -22.7 29.5 0.089 0.059 0.042
O5 59.3 -38.9 163.8 -0.038 -0.005 -0.021
C6 -49.6 -25.3 246.9 0.012 -0.027 0.038
F7 -136.3 -131.8 231.1 0.007 0.008 -0.004
H8 -3.6 43.6 -346.2 0.095 -0.051 -0.029
H9 6.3 -93.9 -233.6 0.108 -0.046 -0.069
H10 -98.4 37.8 -204.1 -5.289 1.456 2.267
H11 183.0 117.4 3.8 -0.016 -0.014 -0.011
H12 -51.4 -84.4 -8.4 -0.049 -0.034 -0.020
H13 -12.7 -27.3 349.0 0.002 0.004 -0.013
H14 -106.6 65.0 224.6 -0.002 0.009 -0.013

**CC(C)[C@H](O)/C=C\C(=O)c1ccc(C#N)cc1**

atom x y z Fx Fy Fz
C1 326.5 -301.7 -108.9 0.029 -0.002 -0.016
C2 289.8 -208.8 5.9 -0.040 0.025 -0.019
C3 218.0 -285.9 116.1 -0.017 0.026 0.022
C4 203.0 -93.9 -43.7 0.038 -0.004 0.039
O5 272.6 -26.4 -147.4 -0.007 -0.010 0.011
C6 171.6 4.0 66.9 -0.030 0.014 -0.029
C7 70.7 92.3 66.9 0.029 -0.035 -0.010
C8 -23.2 107.8 -46.2 0.018 -0.008 -0.102
O9 9.9 83.3 -161.4 0.020 -0.006 0.099
C10 -161.4 157.3 -18.0 0.118 -0.010 -0.214
C11 -238.0 204.5 -124.7 1.626 0.063 -3.820
C12 -367.2 249.3 -103.5 0.039 0.010 -0.181
C13 -421.1 245.7 25.4 0.034 -0.015 0.051
C14 -555.2 291.6 47.9 0.094 -0.031 -0.031
N15 -663.4 328.6 66.0 -0.085 0.030 0.020
C16 -345.7 197.7 132.5 -0.038 0.015 -0.028
C17 -215.8 154.2 110.4 -0.023 -0.012 0.065
H18 378.8 -248.2 -187.7 -0.011 0.004 0.011
H19 236.5 -346.2 -151.7 0.002 -0.004 -0.002
H20 390.2 -382.7 -73.3 -0.008 -0.008 0.001
H21 381.3 -164.6 46.5 0.018 -0.004 0.003
H22 280.2 -367.7 151.9 0.008 -0.009 0.010
H23 125.2 -328.9 78.0 0.002 0.005 -0.003
H24 193.0 -223.0 201.7 0.005 -0.018 -0.024
H25 109.4 -135.5 -82.8 -0.019 0.001 -0.015
H26 207.4 32.9 -186.7 -0.006 0.006 -0.002
H27 238.5 3.8 152.3 0.012 0.002 0.018
H28 57.1 157.8 151.8 -0.002 0.010 0.006
H29 -190.2 205.2 -233.5 -1.789 -0.050 4.162
H30 -426.9 286.7 -185.4 -0.011 0.002 0.014
H31 -389.0 194.7 231.4 0.008 0.000 0.011
H32 -157.9 115.9 193.3 -0.014 0.014 -0.046

**C[C@H]1C=N1**

atom x y z Fx Fy Fz
C1 28.0 106.7 16.1 0.189 -0.044 0.016
C2 37.1 -40.8 -9.8 3.473 -1.730 0.054
C3 -77.3 -129.0 -1.7 0.153 0.006 0.157
N4 -51.9 -99.8 -121.2 0.115 0.083 -0.066
H5 85.9 162.4 -57.6 0.006 -0.006 0.000
H6 67.0 131.2 114.9 -0.012 -0.016 -0.002
H7 -75.4 140.3 10.8 -0.026 -0.025 -0.016
H8 146.2 -88.5 -4.8 -3.904 1.742 -0.149
H9 -149.6 -186.7 53.8 0.007 -0.013 0.006

**CC(=O)[C@H]1C=CC2=CC=C[C@H]21**

atom x y z Fx Fy Fz
C1 -98.5 -135.5 -124.6 0.021 -0.013 0.004
C2 -106.2 -155.7 24.4 0.038 0.026 -0.027
O3 -196.8 -217.0 76.3 -0.035 -0.022 0.019
C4 4.1 -94.8 110.6 0.000 0.005 -0.048
C5 143.9 -127.2 61.3 -0.087 0.077 0.037
C6 202.1 -23.4 -2.2 -5.450 0.092 2.761
C7 111.0 89.3 -0.4 -0.069 0.006 -0.002
C8 73.4 192.7 -79.2 0.013 -0.025 0.032
C9 -62.2 231.8 -39.6 0.015 -0.080 0.065
C10 -108.1 150.7 58.9 0.024 0.045 -0.059
C11 3.9 60.5 100.7 -0.028 -0.019 0.030
H12 -77.1 -31.6 -148.8 -0.007 0.011 0.005
H13 -192.2 -166.7 -169.7 0.006 -0.006 -0.004
H14 -16.6 -195.6 -164.6 -0.019 0.011 0.013
H15 -14.1 -130.5 211.7 0.001 -0.004 0.027
H16 188.5 -224.8 74.5 -0.003 0.005 -0.002
H17 290.8 -25.9 -46.8 5.617 -0.139 -2.832
H18 127.7 234.3 -162.7 -0.007 -0.002 0.004
H19 -117.3 313.2 -84.0 -0.024 0.035 -0.022
H20 -202.8 159.7 109.6 -0.001 0.003 0.012
H21 38.8 96.6 198.3 -0.002 -0.003 -0.013

**O=C(Nc1cccs1)N[C@H]1CO1**

atom x y z Fx Fy Fz
O1 197.1 96.5 -97.0 0.061 0.023 -0.022
C2 77.1 88.1 -80.5 -0.069 -0.016 0.041
N3 17.3 -7.2 -3.0 -0.036 -0.024 0.012
C4 86.9 -106.8 65.8 0.099 0.015 -0.010
C5 27.8 -204.8 140.7 6.068 0.480 -0.675
C6 123.7 -291.5 199.9 0.005 0.053 -0.039
C7 251.6 -256.5 168.8 0.065 -0.043 0.012
S8 258.8 -118.8 66.3 0.026 0.004 -0.006
N9 -13.1 174.2 -141.7 0.045 0.028 -0.042
C10 -137.8 204.8 -81.5 -0.018 -0.007 0.010
C11 -253.8 226.5 -167.2 -0.015 0.018 0.032
O12 -238.2 104.3 -94.3 0.007 0.015 0.000
H13 -82.3 -20.0 -12.3 0.027 0.007 0.000
H14 -70.5 -213.0 151.8 -6.263 -0.536 0.725
H15 97.9 -375.3 262.8 0.012 0.017 -0.012
H16 343.0 -304.2 199.9 -0.008 0.021 -0.005
H17 33.3 249.0 -190.6 -0.017 -0.038 0.015
H18 -135.2 248.8 17.6 0.000 -0.006 -0.007
H19 -334.2 290.0 -132.6 0.005 -0.011 -0.014
H20 -240.7 217.1 -274.1 0.006 0.001 -0.012